Geometry (computed, isolated molecules, Å, at the energy minimum):

25
C10H9N3O3
C -3.1175 2.6183 1.7475
H -2.6245 3.0709 2.6033
C -0.3285 -1.6819 -0.2919
H 1.7890 -4.5464 -1.7269
C 1.0534 -3.8744 -1.3008
C 1.6404 -0.3315 -0.6550
O -0.7058 2.9932 0.8534
C -0.3741 0.6890 0.2883
N 3.0240 1.9734 -0.5716
H -0.8647 -2.6167 -0.3279
C -0.9840 -0.5430 0.2085
H 1.3909 2.8994 0.2103
H 0.1780 -3.8270 -1.9492
C 0.9762 0.7955 -0.1559
H -4.0711 2.1909 2.0343
C 0.9760 -1.5972 -0.7269
C -1.1201 1.8592 0.8139
O 1.6926 -2.6097 -1.2201
H -3.2471 3.3684 0.9723
H -2.0063 -0.6387 0.5403
N 2.9328 -0.2764 -1.0890
C 1.7823 1.9615 -0.1496
N 3.5898 0.8294 -1.0471
O -2.3433 1.5200 1.2510
H 0.7617 -4.2262 -0.3109

Structure: COC(=O)c1ccc(OC)c2nnncc12

23
C9H8N2O3S
H 4.4161 1.6843 0.8944
O 3.0243 0.5899 -0.1884
H -4.3395 -0.0806 -0.6802
O 1.9597 2.4400 0.4943
N 1.2736 -3.0024 -0.5349
O -2.9846 -1.5429 -0.1045
H -0.4417 2.2234 0.4542
H 4.2057 2.1876 -0.7904
C -1.7577 0.5374 0.2077
H -4.9884 -1.5816 0.0194
C 0.5987 -0.9127 -0.1600
C -1.8484 -0.8206 -0.0314
H 5.0201 0.6389 -0.4235
C -0.5005 1.1617 0.2630
S -0.4268 -3.1966 -0.5018
H -2.6449 1.1329 0.3547
C -4.2024 -0.8387 0.0912
C 4.2459 1.3332 -0.1199
N 1.6441 -1.8026 -0.3482
C -0.6536 -1.5370 -0.2125
C 0.6861 0.4791 0.0815
C 1.9396 1.2790 0.1595
H -4.2254 -0.3718 1.0760

Structure: COC(=O)c1ccc(OC)c2snnc12

23
C8H11O2PS
O 2.8455 2.3582 -0.9802
C 0.0936 -1.1334 0.8766
H 3.1367 0.2870 0.8183
C 2.1013 0.0314 0.6548
H 1.9042 3.2320 -3.2547
C 1.3025 0.7351 -0.2090
H -1.9864 -0.7596 3.0596
H -3.2170 -1.9024 2.5161
C -2.3807 -1.2837 2.1907
C -1.9104 -2.8657 -0.0671
S -0.2894 0.0961 -0.2651
C 1.1002 3.4978 -2.5734
H -2.7379 -0.5532 1.4646
P -1.0762 -2.3766 1.4950
C 1.4091 -1.0357 1.2715
H -2.7184 -3.5557 0.1758
H -2.3246 -2.0130 -0.6060
H -1.2012 -3.3843 -0.7098
H 0.2033 3.7623 -3.1211
C 1.7340 1.8919 -1.0064
H 1.8495 -1.7190 1.9821
H 1.4242 4.3212 -1.9422
O 0.7381 2.3695 -1.7700

Structure: COC(=O)c1ccc(P(C)C)s1

43
C15H21N2O3PS
C -2.0517 3.2000 1.5632
H -2.7057 -2.3434 3.2425
N -0.1129 1.5341 -0.1412
H -1.7995 0.3021 -0.1555
C -2.7517 -3.1338 2.4975
C 0.0860 1.4085 -1.4952
C 1.8016 -1.3123 -1.5686
H -1.0768 3.6623 1.4051
H 1.9302 -1.9719 1.7728
H 0.9076 0.8246 -3.7373
O -0.1775 -2.8382 2.8176
H -1.3810 2.6503 3.5755
H -3.4127 1.9389 0.4635
H 3.3524 -1.1579 -0.0761
C -1.4179 1.1609 0.3941
H 0.6654 1.3405 0.4675
C 0.2040 -2.2265 0.5446
C -2.3972 2.3275 0.3655
C 4.2555 -0.0199 -2.1860
H -2.7825 3.9922 1.7233
H 0.0493 -1.6176 -2.7814
H 4.8805 -0.8600 -1.8871
H -2.4372 -4.0718 2.9472
O -0.8284 1.2002 -2.2743
H 4.8090 0.5577 -2.9255
C -0.6154 -2.6562 1.7084
C -1.9887 2.2620 2.7624
H -2.3165 2.8475 -0.5872
C 2.3254 -1.4294 -0.2773
H 4.0779 0.6082 -1.3113
H 2.0785 1.6158 -1.1687
N 1.3920 1.5967 -1.9046
S -1.2361 0.7142 2.1471
O -1.9091 -2.8049 1.3888
P 2.7244 -0.6356 -2.9926
H -3.7514 -3.2186 2.0875
H -2.9843 2.0366 3.1407
C -0.3239 -2.1370 -0.7435
H -1.3552 -2.4036 -0.9198
H 2.4561 1.6580 -3.7141
C 1.5353 -1.8875 0.7702
C 1.8082 0.9848 -3.1489
C 0.4742 -1.6972 -1.7891

Structure: COC(=O)c1ccc([P@](C)CNC(=O)N[C@@H]2CCCS2)cc1

21
C6H8N2O4S
O 0.8941 1.8668 1.6918
C 0.7814 -1.3844 -0.0190
S -2.7562 -0.4761 -1.5196
H -1.1312 1.1567 0.2793
C 3.2413 1.0889 2.5801
H -2.9209 1.1387 -3.0255
O 2.4593 0.2457 1.7246
N -2.4081 0.2742 -2.9356
N -0.6810 0.2944 0.0180
O -3.2535 -1.7777 -1.8122
O -3.4721 0.4768 -0.7327
C 1.2906 0.7758 1.3529
C 0.5333 -0.1170 0.4770
H 1.6633 -1.9669 0.1782
H 3.4764 2.0215 2.0744
C -0.3324 -1.7507 -0.8021
H -2.5138 -0.3407 -3.7287
H 4.1430 0.5274 2.7922
H -0.4954 -2.6702 -1.3351
C -1.2145 -0.6885 -0.7528
H 2.6963 1.3053 3.4948

Structure: COC(=O)c1ccc(S(N)(=O)=O)[nH]1